# Enthalpies of isomers, calculated (isolated molecules, 298.15 K)

## C10H10N2OS (±0.2 kcal/mol)

| isomer | relative enthalpy (kcal/mol) |
| --- | --- |
| C[S@](=O)C/N=C/c1ccc(C#N)cc1 | 0.0 |
| C[S@](=O)C/N=C\c1ccc(C#N)cc1 | 5.2 |

## C11H11NO5 (±0.7 kcal/mol)

| isomer | relative enthalpy (kcal/mol) |
| --- | --- |
| COC(=O)[C@H](NC(=O)c1ccccc1)C(=O)O | 0.0 |
| COC(=O)/C=N/OC(=O)COc1ccccc1 | 77.2 |
| COC(=O)[C@H](O)/C=C/c1ccc([N+](=O)[O-])cc1 | 96.6 |
| CC(=O)OCO/C=C\c1ccc([N+](=O)[O-])cc1 | 98.2 |
| COc1ccc(C(=O)/C=C/[C@H](O)[N+](=O)[O-])cc1 | 112.0 |